**Computed conformers (isolated molecules, atoms numbered as in the SMILES, hydrogens last, from a machine-learned potential, ±0.1 kcal/mol)**

C[S@@](=O)C[SiH2]F

conformer	shape	ΔE (kcal/mol)
1	C1-S2-C4-Si5 -91°; S2-C4-Si5-F6 170°	0.00
2	C1-S2-C4-Si5 -85°; S2-C4-Si5-F6 62°	0.60
3	C1-S2-C4-Si5 -149°; S2-C4-Si5-F6 -162°	0.73
4	C1-S2-C4-Si5 77°; S2-C4-Si5-F6 -65°	1.11
5	C1-S2-C4-Si5 -83°; S2-C4-Si5-F6 -84°	1.85

C[S@@](=O)C[SiH2]O

conformer	shape	ΔE (kcal/mol)
1	C1-S2-C4-Si5 -84°; S2-C4-Si5-O6 -61°; C4-Si5-O6-H14 50°; hydrogen bond O6-H···O3 2.04 Å	0.00
2	C1-S2-C4-Si5 -153°; S2-C4-Si5-O6 64°; C4-Si5-O6-H14 -44°; hydrogen bond O6-H···O3 2.01 Å	0.26
3	C1-S2-C4-Si5 -91°; S2-C4-Si5-O6 41°; C4-Si5-O6-H14 -61°; hydrogen bond O6-H···O3 2.06 Å	0.37
4	C1-S2-C4-Si5 81°; S2-C4-Si5-O6 -62°; C4-Si5-O6-H14 179°	4.43

C[S@@](=O)C[SiH2]S(C)(=O)=O

conformer	shape	ΔE (kcal/mol)
1	C1-S2-C4-Si5 -112°; S2-C4-Si5-S6 72°; C4-Si5-S6-C7 -101°	0.00
2	C1-S2-C4-Si5 -87°; S2-C4-Si5-S6 -82°; C4-Si5-S6-C7 90°	1.42

C[S@@](=O)C[SiH2]c1ccc(C(F)(F)F)cc1

conformer	shape	ΔE (kcal/mol)
1	C1-S2-C4-Si5 -92°; S2-C4-Si5-C6 61°; C4-Si5-C6-C7 90°; C8-C9-C10-F11 30°	0.00
2	C1-S2-C4-Si5 -81°; S2-C4-Si5-C6 -85°; C4-Si5-C6-C7 70°; C8-C9-C10-F11 73°	0.27
3	C1-S2-C4-Si5 -163°; S2-C4-Si5-C6 94°; C4-Si5-C6-C7 119°; C8-C9-C10-F11 146°	0.60
4	C1-S2-C4-Si5 -164°; S2-C4-Si5-C6 94°; C4-Si5-C6-C7 122°; C8-C9-C10-F11 96°	0.60
5	C1-S2-C4-Si5 -157°; S2-C4-Si5-C6 -48°; C4-Si5-C6-C7 80°; C8-C9-C10-F11 158°	0.75

C[S@@](=O)C[SiH2]c1ccc([N+](=O)[O-])cc1

conformer	shape	ΔE (kcal/mol)
1	C1-S2-C4-Si5 -92°; S2-C4-Si5-C6 61°; C4-Si5-C6-C7 -88°; C8-C9-N10-O11 -2°	0.00
2	C1-S2-C4-Si5 -81°; S2-C4-Si5-C6 -86°; C4-Si5-C6-C7 -112°; C8-C9-N10-O11 0°	0.12
3	C1-S2-C4-Si5 -163°; S2-C4-Si5-C6 94°; C4-Si5-C6-C7 120°; C8-C9-N10-O11 -2°	0.47
4	C1-S2-C4-Si5 -156°; S2-C4-Si5-C6 -49°; C4-Si5-C6-C7 81°; C8-C9-N10-O11 0°	0.66

C[S@@](=O)C[SiH2]c1ccncc1

conformer	shape	ΔE (kcal/mol)
1	C1-S2-C4-Si5 -92°; S2-C4-Si5-C6 61°; C4-Si5-C6-C7 90°	0.00
2	C1-S2-C4-Si5 -83°; S2-C4-Si5-C6 -84°; C4-Si5-C6-C7 -108°	0.29
3	C1-S2-C4-Si5 -162°; S2-C4-Si5-C6 93°; C4-Si5-C6-C7 120°	0.62
4	C1-S2-C4-Si5 -157°; S2-C4-Si5-C6 -49°; C4-Si5-C6-C7 78°	0.76
5	C1-S2-C4-Si5 -87°; S2-C4-Si5-C6 172°; C4-Si5-C6-C7 92°	1.84